## Calculated conformers (gas phase, atoms numbered as in the SMILES, hydrogens last, machine-learned potential, ±0.1 kcal/mol)

### NCCCCCCC(=O)O

conformer	shape	relative energy (kcal/mol)
1	H11-N1-C2-C3 -59°; N1-C2-C3-C4 180°; C2-C3-C4-C5 175°; C3-C4-C5-C6 63°; C4-C5-C6-C7 176°	0.00
2	H11-N1-C2-C3 69°; N1-C2-C3-C4 -60°; C2-C3-C4-C5 -60°; C3-C4-C5-C6 -175°; C4-C5-C6-C7 180°	0.03
3	H11-N1-C2-C3 -58°; N1-C2-C3-C4 -179°; C2-C3-C4-C5 -180°; C3-C4-C5-C6 -178°; C4-C5-C6-C7 -178°	0.07
4	H11-N1-C2-C3 174°; N1-C2-C3-C4 -60°; C2-C3-C4-C5 -63°; C3-C4-C5-C6 -174°; C4-C5-C6-C7 179°	0.12
5	H11-N1-C2-C3 67°; N1-C2-C3-C4 57°; C2-C3-C4-C5 61°; C3-C4-C5-C6 175°; C4-C5-C6-C7 64°	0.14

### C1CCC[C@]23OCC[C@H]2SC[C@H]3CC1

conformer	shape	relative energy (kcal/mol)
1	differs in other angles	0.00
2	differs in other angles	0.46
3	differs in other angles	1.19

### C1CCC[C@]23OCC[C@H]2SC[C@@H]3CC1

conformer	shape	relative energy (kcal/mol)
1	differs in other angles	0.00
2	differs in other angles	2.42
3	differs in other angles	3.83
4	differs in other angles	3.85
5	differs in other angles	4.71

### C1CCC[C@]23OCC[C@@H]2SC[C@@H]3CC1

conformer	shape	relative energy (kcal/mol)
1	differs in other angles	0.00
2	differs in other angles	1.74
3	differs in other angles	3.49

### C#CC/C=C/NCC=C

conformer	shape	relative energy (kcal/mol)
1	C2-C3-C4-C5 4°; C4-C5-N6-C7 14°; C5-N6-C7-C8 178°; N6-C7-C8-C9 -121°	0.00
2	C2-C3-C4-C5 123°; C4-C5-N6-C7 13°; C5-N6-C7-C8 178°; N6-C7-C8-C9 -120°	0.36
3	C2-C3-C4-C5 -116°; C4-C5-N6-C7 12°; C5-N6-C7-C8 179°; N6-C7-C8-C9 -121°	0.46
4	C2-C3-C4-C5 4°; C4-C5-N6-C7 13°; C5-N6-C7-C8 178°; N6-C7-C8-C9 11°	0.48
5	C2-C3-C4-C5 -124°; C4-C5-N6-C7 -13°; C5-N6-C7-C8 -179°; N6-C7-C8-C9 -11°	0.84

### C#CC/C=C\NCC=C

conformer	shape	relative energy (kcal/mol)
1	C2-C3-C4-C5 -58°; C4-C5-N6-C7 163°; C5-N6-C7-C8 -74°; N6-C7-C8-C9 0°	0.00
2	C2-C3-C4-C5 56°; C4-C5-N6-C7 -156°; C5-N6-C7-C8 -167°; N6-C7-C8-C9 -122°	0.92
3	C2-C3-C4-C5 -177°; C4-C5-N6-C7 157°; C5-N6-C7-C8 -74°; N6-C7-C8-C9 3°	1.81
4	C2-C3-C4-C5 153°; C4-C5-N6-C7 -147°; C5-N6-C7-C8 -168°; N6-C7-C8-C9 -121°	2.13
5	C2-C3-C4-C5 118°; C4-C5-N6-C7 -153°; C5-N6-C7-C8 -171°; N6-C7-C8-C9 -124°	2.32